Tautomers, calculated (gas phase, 298.15 K, ±0.02 eV)

tautomer A: tautomer B, ΔH (A to B) (eV), ΔG (A to B) (eV), B at equilibrium (%)
- N=C(O)CCC(F)CCc1ccccc1: NC(=O)CCC(F)CCc1ccccc1, -0.520, -0.544, >99
- NC(O)=CCC(F)CCc1ccccc1: NC(=O)CCC(F)CCc1ccccc1, -0.927, -0.966, >99
- O=[N+]([O-])c1nc2cc(Cl)ccc2[nH]1: O=[N+]([O-])c1nc2ccc(Cl)cc2[nH]1, -0.011, -0.011, 60
- C=C(C)C(O)=CC(=O)O: C=C(C)C(=O)CC(=O)O, 0.136, 0.096, 2
- C=C(C)C(=O)C=C(O)O: C=C(C)C(=O)CC(=O)O, -0.215, -0.247, >99